Enthalpies of homolysis of CN(CCl)C(=O)CN, computed (gas phase, 298.15 K, from a machine-learned potential, ±0.5 kcal/mol)

{"bond": "C-N", "radicals_formed": "[CH3] + NCC(=O)[N]CCl", "enthalpy_of_homolysis_kcal_per_mol": 93.0}
{"bond": "C-N", "radicals_formed": "C[N]C(=O)CN + [CH2]Cl", "enthalpy_of_homolysis_kcal_per_mol": 89.7}
{"bond": "C-Cl", "radicals_formed": "[CH2]N(C)C(=O)CN + [Cl]", "enthalpy_of_homolysis_kcal_per_mol": 78.0}
{"bond": "C-N", "radicals_formed": "C[N]CCl + NC[C]=O", "enthalpy_of_homolysis_kcal_per_mol": 91.6}
{"bond": "C-C", "radicals_formed": "CN([C]=O)CCl + [CH2]N", "enthalpy_of_homolysis_kcal_per_mol": 80.1}
{"bond": "C-N", "radicals_formed": "[CH2]C(=O)N(C)CCl + [NH2]", "enthalpy_of_homolysis_kcal_per_mol": 83.0}
{"bond": "C-H", "radicals_formed": "[CH2]N(CCl)C(=O)CN + [H]", "enthalpy_of_homolysis_kcal_per_mol": 95.0}
{"bond": "C-H", "radicals_formed": "CN([CH]Cl)C(=O)CN + [H]", "enthalpy_of_homolysis_kcal_per_mol": 95.7}
{"bond": "C-H", "radicals_formed": "CN(CCl)C(=O)[CH]N + [H]", "enthalpy_of_homolysis_kcal_per_mol": 80.4}
{"bond": "N-H", "radicals_formed": "CN(CCl)C(=O)C[NH] + [H]", "enthalpy_of_homolysis_kcal_per_mol": 100.4}